Effects of one substituent (computed, isolated molecules, 298.15 K, from a machine-learned potential, ±2 kJ/mol):

Addition of methanol to the carbonyl group with CO

substituent	molecule	product	reaction enthalpy (kJ/mol)
H	COC(=O)CC=O	COC(=O)CC(O)OC	-67
benzyl	COC(=O)CC(=O)Cc1ccccc1	COC(=O)CC(O)(Cc1ccccc1)OC	-52
phenyl	COC(=O)CC(=O)c1ccccc1	COC(=O)CC(O)(OC)c1ccccc1	-50
hydroxymethyl	COC(=O)CC(=O)CO	COC(=O)CC(O)(CO)OC	-49
tert-butyl	COC(=O)CC(=O)C(C)(C)C	COC(=O)CC(O)(OC)C(C)(C)C	-42
isopropenyl	C=C(C)C(=O)CC(=O)OC	C=C(C)C(O)(CC(=O)OC)OC	-31

Bond dissociation enthalpy

substituent	molecule	product	bond dissociation enthalpy (kJ/mol)
bromo	NC(=O)CCCCCBr	[CH2]CCC(N)=O + [CH2]CBr	368
ethyl	CCCCCCCC(N)=O	[CH2]CCC + [CH2]CCC(N)=O	370
mercapto	NC(=O)CCCCCS	[CH2]CCC(N)=O + [CH2]CS	370
tert-butyl	CC(C)(C)CCCCCC(N)=O	[CH2]CC(C)(C)C + [CH2]CCC(N)=O	371
aminomethyl	NCCCCCCC(N)=O	[CH2]CCN + [CH2]CCC(N)=O	371
methyl	CCCCCCC(N)=O	[CH2]CC + [CH2]CCC(N)=O	371
methylthio	CSCCCCCC(N)=O	[CH2]CSC + [CH2]CCC(N)=O	372
H	CCCCCC(N)=O	[CH2]C + [CH2]CCC(N)=O	372
isopropyl	CC(C)CCCCCC(N)=O	[CH2]CC(C)C + [CH2]CCC(N)=O	373
cyclopropyl	NC(=O)CCCCCC1CC1	[CH2]CCC(N)=O + [CH2]CC1CC1	373
vinyl	C=CCCCCCC(N)=O	[CH2]CC=C + [CH2]CCC(N)=O	375
chloro	NC(=O)CCCCCCl	[CH2]CCC(N)=O + [CH2]CCl	375
carboxy	NC(=O)CCCCCC(=O)O	[CH2]CCC(N)=O + [CH2]CC(=O)O	376
fluoro	NC(=O)CCCCCF	[CH2]CCC(N)=O + [CH2]CF	377
hydroxy	NC(=O)CCCCCO	[CH2]CCC(N)=O + [CH2]CO	377
methoxycarbonyl	COC(=O)CCCCCC(N)=O	[CH2]CC(=O)OC + [CH2]CCC(N)=O	378
methoxy	COCCCCCC(N)=O	[CH2]COC + [CH2]CCC(N)=O	378
trifluoromethyl	NC(=O)CCCCCC(F)(F)F	[CH2]CCC(N)=O + [CH2]CC(F)(F)F	379
amino	NCCCCCC(N)=O	[CH2]CN + [CH2]CCC(N)=O	379
ethynyl	C#CCCCCCC(N)=O	C#CC[CH2] + [CH2]CCC(N)=O	379
benzyl	NC(=O)CCCCCCc1ccccc1	[CH2]CCC(N)=O + [CH2]CCc1ccccc1	379
hydroxymethyl	NC(=O)CCCCCCO	[CH2]CCC(N)=O + [CH2]CCO	380
methylsulfonyl	CS(=O)(=O)CCCCCC(N)=O	[CH2]CS(C)(=O)=O + [CH2]CCC(N)=O	381
formyl	NC(=O)CCCCCC=O	[CH2]CCC(N)=O + [CH2]CC=O	381
phenyl	NC(=O)CCCCCc1ccccc1	[CH2]CCC(N)=O + [CH2]Cc1ccccc1	382
dimethylamino	CN(C)CCCCCC(N)=O	[CH2]CN(C)C + [CH2]CCC(N)=O	383
acetoxy	CC(=O)OCCCCCC(N)=O	[CH2]COC(C)=O + [CH2]CCC(N)=O	384
nitro	NC(=O)CCCCC[N+](=O)[O-]	[CH2]CCC(N)=O + [CH2]C[N+](=O)[O-]	384
acetyl	CC(=O)CCCCCC(N)=O	[CH2]CC(C)=O + [CH2]CCC(N)=O	384
cyano	N#CCCCCCC(N)=O	[CH2]CC#N + [CH2]CCC(N)=O	386
carbamoyl	NC(=O)CCCCCC(N)=O	[CH2]CC(N)=O + [CH2]CCC(N)=O	389
acetamido	CC(=O)NCCCCCC(N)=O	[CH2]CNC(C)=O + [CH2]CCC(N)=O	393

substituent	molecule	product	bond dissociation enthalpy (kJ/mol)
tert-butyl	CC(Cc1ccccc1)CC(C)(C)C	[CH2]C(Cc1ccccc1)CC(C)(C)C + [H]	421
amino	CC(CN)Cc1ccccc1	[CH2]C(CN)Cc1ccccc1 + [H]	423
hydroxy	CC(CO)Cc1ccccc1	[CH2]C(CO)Cc1ccccc1 + [H]	424
ethyl	CCCC(C)Cc1ccccc1	[CH2]C(CCC)Cc1ccccc1 + [H]	425
isopropyl	CC(C)CC(C)Cc1ccccc1	[CH2]C(Cc1ccccc1)CC(C)C + [H]	425
methylthio	CSCC(C)Cc1ccccc1	[CH2]C(CSC)Cc1ccccc1 + [H]	425
methyl	CCC(C)Cc1ccccc1	[CH2]C(CC)Cc1ccccc1 + [H]	425
vinyl	C=CCC(C)Cc1ccccc1	[CH2]C(CC=C)Cc1ccccc1 + [H]	425
hydroxymethyl	CC(CCO)Cc1ccccc1	[CH2]C(CCO)Cc1ccccc1 + [H]	425
aminomethyl	CC(CCN)Cc1ccccc1	[CH2]C(CCN)Cc1ccccc1 + [H]	426
acetyl	CC(=O)CC(C)Cc1ccccc1	[CH2]C(CC(C)=O)Cc1ccccc1 + [H]	426
benzyl	CC(CCc1ccccc1)Cc1ccccc1	[CH2]C(CCc1ccccc1)Cc1ccccc1 + [H]	426
acetamido	CC(=O)NCC(C)Cc1ccccc1	[CH2]C(CNC(C)=O)Cc1ccccc1 + [H]	426
acetoxy	CC(=O)OCC(C)Cc1ccccc1	[CH2]C(COC(C)=O)Cc1ccccc1 + [H]	426
carbamoyl	CC(CC(N)=O)Cc1ccccc1	[CH2]C(CC(N)=O)Cc1ccccc1 + [H]	426
H	CC(C)Cc1ccccc1	[CH2]C(C)Cc1ccccc1 + [H]	426
phenyl	CC(Cc1ccccc1)Cc1ccccc1	[CH2]C(Cc1ccccc1)Cc1ccccc1 + [H]	426
dimethylamino	CC(Cc1ccccc1)CN(C)C	[CH2]C(Cc1ccccc1)CN(C)C + [H]	426
cyclopropyl	CC(Cc1ccccc1)CC1CC1	[CH2]C(Cc1ccccc1)CC1CC1 + [H]	426
methoxycarbonyl	COC(=O)CC(C)Cc1ccccc1	[CH2]C(CC(=O)OC)Cc1ccccc1 + [H]	426
formyl	CC(CC=O)Cc1ccccc1	[CH2]C(CC=O)Cc1ccccc1 + [H]	427
methoxy	COCC(C)Cc1ccccc1	[CH2]C(COC)Cc1ccccc1 + [H]	427
ethynyl	C#CCC(C)Cc1ccccc1	C#CCC([CH2])Cc1ccccc1 + [H]	427
carboxy	CC(CC(=O)O)Cc1ccccc1	[CH2]C(CC(=O)O)Cc1ccccc1 + [H]	427
bromo	CC(CBr)Cc1ccccc1	[CH2]C(CBr)Cc1ccccc1 + [H]	428
chloro	CC(CCl)Cc1ccccc1	[CH2]C(CCl)Cc1ccccc1 + [H]	428
fluoro	CC(CF)Cc1ccccc1	[CH2]C(CF)Cc1ccccc1 + [H]	428
nitro	CC(Cc1ccccc1)C[N+](=O)[O-]	[CH2]C(Cc1ccccc1)C[N+](=O)[O-] + [H]	428
mercapto	CC(CS)Cc1ccccc1	[CH2]C(CS)Cc1ccccc1 + [H]	428
trifluoromethyl	CC(Cc1ccccc1)CC(F)(F)F	[CH2]C(Cc1ccccc1)CC(F)(F)F + [H]	429
cyano	CC(CC#N)Cc1ccccc1	[CH2]C(CC#N)Cc1ccccc1 + [H]	429
methylsulfonyl	CC(Cc1ccccc1)CS(C)(=O)=O	[CH2]C(Cc1ccccc1)CS(C)(=O)=O + [H]	429